Calculated isomers (gas phase, 298.15 K):

C9H18S (±0.5 kcal/mol):

isomer: relative enthalpy (kcal/mol)
CC(C)[C@@H]1CCC[C@H](S)C1: 0.0
CC[C@@H]1CCC[C@H](SC)C1: 2.4
CC(C)(C)[C@@H]1CCC[C@H]1S: 3.5

C16H20O3 (±0.8 kcal/mol):

O=C(O[C@@H]1CC[C@H]2CCC[C@@H]2C1)c1ccc(O)cc1: 0.0
O=C(C[C@H]1CC[C@@H](O)CC1)c1cccc2c1CCO2: 17.6
O=C(O[C@@H]1[C@@H](CCO)[C@@H]2CCC[C@@H]21)c1ccccc1: 26.2

C17H19N5O2 (±0.3 kcal/mol):

CC(=O)c1cn(CO)cc1[C@@H](C)c1ccc(/N=C\c2cn[nH]c2)[nH]1: 0.0
CC(=O)c1cn(CO)cc1[C@@H](C)c1ccc(/N=C/c2cn[nH]c2)[nH]1: 3.0

C8H13NO3 (±0.2 kcal/mol):

CC(=O)N[C@@H]1CCC[C@H]1C(=O)O: 0.0
CC(=O)N[C@@H]1CCC[C@@H]1C(=O)O: 3.0